# Computed weakest bonds (gas phase, 298.15 K, ±1.9 kJ/mol)

{"molecule": "O=CCc1cccc(C(=O)OO)c1", "weakest_bond": "O-O", "bond_dissociation_enthalpy_kj_per_mol": 190.3}
{"molecule": "C=CCCC(C)OO", "weakest_bond": "O-O", "bond_dissociation_enthalpy_kj_per_mol": 186.0}
{"molecule": "CC(C)N[N+](=O)[O-]", "weakest_bond": "N-N", "bond_dissociation_enthalpy_kj_per_mol": 215.6}